**Bonds broken and formed, computed (isolated molecules, 298.15 K, bond dissociation enthalpies in kcal/mol, ±0.5 kcal/mol)**

CCCC(C)(C)C=O + CCl (chloromethane) → CCCCC(C)(C)C=O + Cl (hydrogen chloride): ΔH -6.8 kcal/mol
  broken: C-H in CCCC(C)(C)C=O 101.6, C-Cl in CCl (chloromethane) 83.6
  formed: C-C in CCCCC(C)(C)C=O 89.0, H-Cl in Cl (hydrogen chloride) 103.0

CON1CCC(SC)CC1 + N (ammonia) → CN (methylamine) + CON1CCC(S)CC1: ΔH 9.0 kcal/mol
  broken: C-S in CON1CCC(SC)CC1 73.9, N-H in N (ammonia) 107.2
  formed: C-N in CN (methylamine) 84.2, S-H in CON1CCC(S)CC1 87.9

O=Cc1cc(Cc2ccccc2)n[nH]1 + C (methane) → CCc1cc(C=O)[nH]n1 + c1ccccc1 (benzene): ΔH 5.3 kcal/mol
  broken: C-C in O=Cc1cc(Cc2ccccc2)n[nH]1 93.2, C-H in C (methane) 104.7
  formed: C-C in CCc1cc(C=O)[nH]n1 80.0, C-H in c1ccccc1 (benzene) 112.6